Computed bond strengths (gas phase, 298.15 K, some bonds left out, ±0.5 kcal/mol):

N#CC1CCCNCC1

bond: radicals formed | bond dissociation enthalpy (kcal/mol)
C-H: N#C[C]1CCCNCC1 + [H] (hydrogen atom) | 88.8
C-H: N#CC1C[CH]NCCC1 + [H] (hydrogen atom) | 89.7
C-H: N#CC1CC[CH]NCC1 + [H] (hydrogen atom) | 89.9
N-H: N#CC1CCC[N]CC1 + [H] (hydrogen atom) | 94.5
C-H: N#CC1C[CH]CNCC1 + [H] (hydrogen atom) | 96.1
C-H: N#CC1[CH]CCNCC1 + [H] (hydrogen atom) | 98.0
C-H: N#CC1[CH]CNCCC1 + [H] (hydrogen atom) | 98.6
C-C: [C]#N + [CH]1CCCNCC1 | 118.1

N#CC1CCCOC1

C-H: N#C[C]1CCCOC1 + [H] (hydrogen atom) | 92.3
C-H: N#CC1CC[CH]OC1 + [H] (hydrogen atom) | 96.9
C-H: N#CC1[CH]OCCC1 + [H] (hydrogen atom) | 97.3
C-H: N#CC1[CH]CCOC1 + [H] (hydrogen atom) | 100.2
C-H: N#CC1C[CH]COC1 + [H] (hydrogen atom) | 100.6
C-C: [C]#N + [CH]1CCCOC1 | 120.9

N#CC1CCCOC1(Cl)CCCc1ccc(C(F)F)nc1

C-C: [CH2]CC1(Cl)OCCCC1C#N + [CH2]c1ccc(C(F)F)nc1 | 77.8
C-Cl: N#CC1CCCO[C]1CCCc1ccc(C(F)F)nc1 + [Cl] (chlorine atom) | 81.4
C-H: N#CC1CCCOC1(Cl)CC[CH]c1ccc(C(F)F)nc1 + [H] (hydrogen atom) | 88.4
C-C: [CH2]C1(Cl)OCCCC1C#N + [CH2]Cc1ccc(C(F)F)nc1 | 91.2
C-C: N#CC1CCCO[C]1Cl + [CH2]CCc1ccc(C(F)F)nc1 | 91.4
C-H: N#C[C]1CCCOC1(Cl)CCCc1ccc(C(F)F)nc1 + [H] (hydrogen atom) | 91.4
C-H: N#CC1CCCOC1(Cl)CCCc1ccc([C](F)F)nc1 + [H] (hydrogen atom) | 96.5
C-H: N#CC1CCCOC1(Cl)C[CH]Cc1ccc(C(F)F)nc1 + [H] (hydrogen atom) | 97.6
C-H: N#CC1CCCOC1(Cl)[CH]CCc1ccc(C(F)F)nc1 + [H] (hydrogen atom) | 97.7
C-H: N#CC1CC[CH]OC1(Cl)CCCc1ccc(C(F)F)nc1 + [H] (hydrogen atom) | 98.3
C-H: N#CC1C[CH]COC1(Cl)CCCc1ccc(C(F)F)nc1 + [H] (hydrogen atom) | 100.9
C-H: N#CC1[CH]CCOC1(Cl)CCCc1ccc(C(F)F)nc1 + [H] (hydrogen atom) | 101.0
C-C: N#CC1CCCOC1(Cl)CCCc1cc[c]nc1 + F[CH]F | 102.0
C-C: [CH2]CCC1(Cl)OCCCC1C#N + FC(F)c1cc[c]cn1 | 104.8
C-H: N#CC1CCCOC1(Cl)CCCc1[c]nc(C(F)F)cc1 + [H] (hydrogen atom) | 107.9
C-F: N#CC1CCCOC1(Cl)CCCc1ccc([CH]F)nc1 + [F] (fluorine atom) | 108.0
C-H: N#CC1CCCOC1(Cl)CCCc1[c]cc(C(F)F)nc1 + [H] (hydrogen atom) | 112.5
C-H: N#CC1CCCOC1(Cl)CCCc1c[c]c(C(F)F)nc1 + [H] (hydrogen atom) | 114.3

N#CC1CCCOCC1

C-H: N#C[C]1CCCOCC1 + [H] (hydrogen atom) | 89.1
C-H: N#CC1CC[CH]OCC1 + [H] (hydrogen atom) | 93.9
C-H: N#CC1C[CH]COCC1 + [H] (hydrogen atom) | 96.7
C-H: N#CC1C[CH]OCCC1 + [H] (hydrogen atom) | 96.8
C-H: N#CC1[CH]COCCC1 + [H] (hydrogen atom) | 98.0
C-H: N#CC1[CH]CCOCC1 + [H] (hydrogen atom) | 98.6
C-C: [C]#N + [CH]1CCCOCC1 | 118.5

N#CC1CCOCN1

C-H: N#C[C]1CCOCN1 + [H] (hydrogen atom) | 85.1
C-H: N#CC1CCO[CH]N1 + [H] (hydrogen atom) | 95.2
C-H: N#CC1C[CH]OCN1 + [H] (hydrogen atom) | 96.1
N-H: N#CC1CCOC[N]1 + [H] (hydrogen atom) | 100.4
C-H: N#CC1[CH]COCN1 + [H] (hydrogen atom) | 102.2
C-C: [C]#N + [CH]1CCOCN1 | 113.8